# Electron affinities of radicals, calculated (isolated molecules, 298.15 K, from a machine-learned potential, ±0.5 kcal/mol)

| radical | anion | electron affinity (kcal/mol) |
| --- | --- | --- |
| C[C](CC(C)(C)C)C(C)=O | CC(=O)[C-](C)CC(C)(C)C | 35.5 |
| [CH2]C(=O)C(C)CC(C)(C)C | [CH2-]C(=O)C(C)CC(C)(C)C | 45.9 |